# Electron affinities of radicals (calculated, isolated molecules, 298.15 K, machine-learned potential, ±2 kJ/mol)

radical: anion, electron affinity (kJ/mol)
[O]C(=O)CCCCC(=O)O: O=C([O-])CCCCC(=O)O, 340
O=C(O)[CH]CCCC(=O)O: O=C(O)[CH-]CCCC(=O)O, 188
COC(=O)[C](O)C(=O)OCSC: COC(=O)[C-](O)C(=O)OCSC, 223
COC(=O)C([O])C(=O)OCSC: COC(=O)C([O-])C(=O)OCSC, 281